# Conformers (calculated, isolated molecules, atoms numbered as in the SMILES, hydrogens last, ±0.4 kJ/mol)

## COCCNC(=O)CF

conformer: shape | ΔE (kJ/mol)
- 1: C1-O2-C3-C4 -176°; O2-C3-C4-N5 60°; C3-C4-N5-C6 123°; C4-N5-C6-O7 2°; N5-C6-C8-F9 1° | 0.00
- 2: C1-O2-C3-C4 177°; O2-C3-C4-N5 -63°; C3-C4-N5-C6 -92°; C4-N5-C6-O7 -5°; N5-C6-C8-F9 -3° | 0.54
- 3: C1-O2-C3-C4 72°; O2-C3-C4-N5 56°; C3-C4-N5-C6 -100°; C4-N5-C6-O7 -9°; N5-C6-C8-F9 0° | 6.17
- 4: C1-O2-C3-C4 74°; O2-C3-C4-N5 52°; C3-C4-N5-C6 159°; C4-N5-C6-O7 -1°; N5-C6-C8-F9 -1° | 6.29

19
COCCNC(=O)CF conformer 1, 0.00 kJ/mol
C -0.200 -1.123 -2.867
O -0.424 -0.173 -1.851
C 0.786 0.315 -1.314
C 0.438 1.236 -0.171
N -0.303 0.528 0.848
C 0.115 0.457 2.124
O 1.113 0.996 2.573
C -0.758 -0.362 3.052
F -1.839 -0.928 2.393
H -1.171 -1.441 -3.236
H 0.341 -1.991 -2.481
H 0.374 -0.690 -3.691
H 1.402 -0.517 -0.954
H 1.352 0.860 -2.079
H -0.152 2.073 -0.546
H 1.340 1.626 0.296
H -1.120 0.007 0.579
H -1.133 0.286 3.841
H -0.159 -1.159 3.485

19
COCCNC(=O)CF conformer 2, 0.54 kJ/mol
C -2.099 1.726 1.325
O -0.847 1.080 1.304
C -0.981 -0.307 1.087
C 0.407 -0.898 1.001
N 1.148 -0.380 -0.128
C 1.134 -1.007 -1.318
O 0.593 -2.077 -1.539
C 1.877 -0.311 -2.438
F 2.393 0.914 -2.043
H -2.628 1.588 0.378
H -2.726 1.344 2.136
H -1.916 2.785 1.483
H -1.534 -0.772 1.912
H -1.527 -0.497 0.156
H 0.955 -0.669 1.913
H 0.340 -1.977 0.885
H 1.520 0.553 -0.089
H 1.192 -0.148 -3.266
H 2.699 -0.946 -2.761

19
COCCNC(=O)CF conformer 3, 6.17 kJ/mol
C 2.186 -0.288 -0.962
O 1.685 0.723 -0.106
C 0.721 1.539 -0.720
C -0.619 0.846 -0.940
N -1.169 0.321 0.288
C -1.056 -0.981 0.611
O -0.637 -1.858 -0.126
C -1.516 -1.352 2.005
F -1.981 -0.254 2.713
H 3.007 -0.764 -0.435
H 2.562 0.149 -1.892
H 1.427 -1.039 -1.186
H 0.586 2.393 -0.056
H 1.086 1.911 -1.685
H -0.520 0.008 -1.626
H -1.316 1.562 -1.377
H -1.453 0.949 1.020
H -0.675 -1.782 2.544
H -2.318 -2.083 1.929

19
COCCNC(=O)CF conformer 4, 6.29 kJ/mol
C -0.778 0.167 2.647
O 0.487 0.089 2.023
C 0.668 -1.106 1.289
C -0.118 -1.110 -0.008
N 0.192 0.093 -0.747
C -0.006 0.178 -2.073
O -0.429 -0.727 -2.772
C 0.343 1.507 -2.708
F 0.803 2.425 -1.777
H -1.593 0.204 1.921
H -0.935 -0.686 3.313
H -0.787 1.083 3.230
H 0.389 -1.974 1.895
H 1.734 -1.158 1.073
H -1.191 -1.178 0.182
H 0.154 -1.974 -0.611
H 0.492 0.908 -0.238
H 1.120 1.346 -3.452
H -0.545 1.913 -3.187

## COCCNC(=O)CN(C)C

- 1: C1-O2-C3-C4 -177°; O2-C3-C4-N5 62°; C3-C4-N5-C6 76°; C4-N5-C6-O7 10°; N5-C6-C8-N9 28° | 0.00
- 2: C1-O2-C3-C4 177°; O2-C3-C4-N5 -61°; C3-C4-N5-C6 -126°; C4-N5-C6-O7 -1°; N5-C6-C8-N9 22° | 2.14
- 3: C1-O2-C3-C4 176°; O2-C3-C4-N5 -64°; C3-C4-N5-C6 -91°; C4-N5-C6-O7 -6°; N5-C6-C8-N9 19° | 2.16
- 4: C1-O2-C3-C4 -72°; O2-C3-C4-N5 -55°; C3-C4-N5-C6 98°; C4-N5-C6-O7 14°; N5-C6-C8-N9 29°; hydrogen bond N5-H···N9 2.19 Å | 2.23
- 5: C1-O2-C3-C4 79°; O2-C3-C4-N5 58°; C3-C4-N5-C6 81°; C4-N5-C6-O7 11°; N5-C6-C8-N9 30° | 6.29

## COCCNC(=O)CNC(C)=O

- 1: C1-O2-C3-C4 66°; O2-C3-C4-N5 49°; C3-C4-N5-C6 69°; C4-N5-C6-O7 17°; N5-C6-C8-N9 77°; hydrogen bond N5-H···O12 2.01 Å | 0.00
- 2: C1-O2-C3-C4 -176°; O2-C3-C4-N5 59°; C3-C4-N5-C6 121°; C4-N5-C6-O7 4°; N5-C6-C8-N9 178° | 0.78
- 3: C1-O2-C3-C4 74°; O2-C3-C4-N5 52°; C3-C4-N5-C6 158°; C4-N5-C6-O7 -3°; N5-C6-C8-N9 178° | 6.60
- 4: C1-O2-C3-C4 -73°; O2-C3-C4-N5 -56°; C3-C4-N5-C6 98°; C4-N5-C6-O7 11°; N5-C6-C8-N9 -173° | 8.37
- 5: C1-O2-C3-C4 177°; O2-C3-C4-N5 179°; C3-C4-N5-C6 81°; C4-N5-C6-O7 -1°; N5-C6-C8-N9 175° | 8.95

## COCCNC(=O)COc1ccccc1

- 1: C1-O2-C3-C4 -168°; O2-C3-C4-N5 59°; C3-C4-N5-C6 102°; C4-N5-C6-O7 15°; N5-C6-C8-O9 27° | 0.00
- 2: C1-O2-C3-C4 176°; O2-C3-C4-N5 -60°; C3-C4-N5-C6 -124°; C4-N5-C6-O7 -2°; N5-C6-C8-O9 -1° | 6.82
- 3: C1-O2-C3-C4 178°; O2-C3-C4-N5 -58°; C3-C4-N5-C6 -148°; C4-N5-C6-O7 6°; N5-C6-C8-O9 18° | 6.85
- 4: C1-O2-C3-C4 176°; O2-C3-C4-N5 -63°; C3-C4-N5-C6 -97°; C4-N5-C6-O7 -5°; N5-C6-C8-O9 -3° | 7.16

## COCCNC(=O)Cc1ccc(C#N)cc1

- 1: C1-O2-C3-C4 -169°; O2-C3-C4-N5 59°; C3-C4-N5-C6 80°; C4-N5-C6-O7 19°; N5-C6-C8-C9 82° | 0.00
- 2: C1-O2-C3-C4 176°; O2-C3-C4-N5 -62°; C3-C4-N5-C6 -91°; C4-N5-C6-O7 -8°; N5-C6-C8-C9 -2° | 2.04

## COCCNC(=O)Cc1ccc(Cl)cc1

- 1: C1-O2-C3-C4 -166°; O2-C3-C4-N5 60°; C3-C4-N5-C6 81°; C4-N5-C6-O7 19°; N5-C6-C8-C9 79° | 0.00
- 2: C1-O2-C3-C4 176°; O2-C3-C4-N5 -62°; C3-C4-N5-C6 -96°; C4-N5-C6-O7 -7°; N5-C6-C8-C9 -10° | 1.24
- 3: C1-O2-C3-C4 -178°; O2-C3-C4-N5 57°; C3-C4-N5-C6 152°; C4-N5-C6-O7 -8°; N5-C6-C8-C9 -88° | 4.92